**Computed geometry and vibrations (gas phase, Å, at the energy minimum)**

NN[C@@H]1CCS[C@@]2(F)OCC[C@H](C(=O)O)C[C@H]12, C10H17FN2O3S:

34
NN[C@@H]1CCS[C@@]2(F)OCC[C@H](C(=O)O)C[C@H]12 C10H17FN2O3S
N -1.5621 -1.4097 -3.0471
N -0.9292 -0.3713 -2.2994
C -1.3722 -0.4377 -0.9103
C -2.7386 0.2265 -0.7836
C -2.6800 1.7155 -1.0684
S -1.6391 2.6134 0.1126
C -0.1158 1.6552 -0.1016
F 0.3931 1.8802 -1.3604
O 0.8406 2.1930 0.7429
C 0.9842 1.6543 2.0551
C 2.0213 0.5461 2.0885
C 1.5731 -0.7668 1.4609
C 2.7287 -1.7363 1.3998
O 3.8965 -1.4501 1.4100
O 2.2982 -3.0136 1.2957
C 0.9878 -0.6121 0.0474
C -0.3422 0.1535 0.0641
H -1.5991 -1.1155 -4.0123
H -1.0282 -2.2723 -3.0030
H 0.0792 -0.4378 -2.3555
H -1.4813 -1.4896 -0.6087
H -3.1373 0.0522 0.2181
H -3.4054 -0.2538 -1.5013
H -2.2948 1.8960 -2.0699
H -3.6648 2.1725 -0.9868
H 0.0166 1.3422 2.4543
H 1.3318 2.4886 2.6600
H 2.3037 0.3666 3.1282
H 2.9145 0.9024 1.5757
H 0.8023 -1.2351 2.0792
H 3.0913 -3.5603 1.2258
H 1.7142 -0.1114 -0.5956
H 0.8130 -1.6096 -0.3612
H -0.7999 0.0247 1.0467

Harmonic vibrations (cm^-1): 25, 57, 67, 95, 110, 120, 144, 200, 225, 240, 261, 269, 280, 295, 298, 336, 364, 390, 406, 459, 473, 479, 493, 543, 580, 614, 654, 676, 696, 747, 768, 788, 828, 860, 886, 897, 928, 937, 965, 978, 993, 1014, 1020, 1064, 1080, 1098, 1109, 1132, 1142, 1149, 1170, 1174, 1186, 1204, 1220, 1239, 1275, 1292, 1306, 1312, 1322, 1336, 1340, 1359, 1373, 1382, 1386, 1398, 1411, 1417, 1435, 1468, 1479, 1480, 1499, 1508, 1522, 1673, 1816, 2953, 3037, 3040, 3041, 3043, 3048, 3063, 3071, 3092, 3093, 3106, 3115, 3129, 3448, 3504, 3580, 3765
Zero-point energy: 177.8 kcal/mol
Entropy at 298.15 K (vibrations below 60 cm^-1 counted as 60): 535.4 J/(mol K)
Rotational constants (GHz): 0.635, 0.317, 0.242

CC(C)(C)/C=C/OCc1ccc(C#N)cc1, C14H17NO:

33
CC(C)(C)/C=C/OCc1ccc(C#N)cc1 C14H17NO
C 1.3877 -2.1360 0.3675
C 0.7372 -1.5861 1.6406
C -0.2363 -2.6319 2.1921
C 1.8194 -1.3129 2.6788
C -0.0444 -0.3492 1.2741
C 0.1519 0.8629 1.7941
O -0.5265 2.0127 1.5038
C -1.5898 1.9019 0.5820
C -1.1345 1.7159 -0.8448
C -1.9835 1.1112 -1.7691
C -1.5988 0.9622 -3.0935
C -0.3439 1.4176 -3.5000
C 0.0677 1.2573 -4.8644
N 0.3995 1.1273 -5.9665
C 0.5133 2.0232 -2.5792
C 0.1143 2.1716 -1.2596
H 0.6352 -2.3394 -0.3957
H 2.0996 -1.4197 -0.0430
H 1.9160 -3.0668 0.5793
H 0.2871 -3.5658 2.4028
H -1.0279 -2.8433 1.4719
H -0.7000 -2.2799 3.1135
H 1.3933 -0.9385 3.6101
H 2.5460 -0.5866 2.3133
H 2.3536 -2.2365 2.9030
H -0.8017 -0.4980 0.5130
H 0.9093 1.0655 2.5360
H -2.2582 1.0861 0.8716
H -2.1390 2.8385 0.6708
H -2.9510 0.7444 -1.4508
H -2.2560 0.4909 -3.8094
H 1.4836 2.3710 -2.9023
H 0.7769 2.6306 -0.5401

Harmonic vibrations (cm^-1): 24, 27, 33, 84, 111, 131, 165, 190, 226, 240, 285, 294, 300, 317, 331, 346, 363, 404, 406, 427, 470, 482, 523, 548, 557, 607, 653, 707, 736, 799, 829, 832, 846, 859, 943, 952, 961, 968, 971, 976, 992, 995, 1039, 1049, 1051, 1063, 1129, 1175, 1195, 1218, 1229, 1246, 1257, 1294, 1310, 1319, 1331, 1344, 1370, 1398, 1399, 1402, 1428, 1444, 1486, 1490, 1495, 1498, 1510, 1511, 1526, 1548, 1615, 1662, 1706, 2280, 3023, 3025, 3028, 3031, 3096, 3098, 3102, 3106, 3107, 3110, 3111, 3162, 3176, 3199, 3209, 3213, 3218
Zero-point energy: 174.3 kcal/mol
Entropy at 298.15 K (vibrations below 60 cm^-1 counted as 60): 527.3 J/(mol K)
Rotational constants (GHz): 0.840, 0.276, 0.240

C#Cn1ccc(OC)n1, C6H6N2O:

15
C#Cn1ccc(OC)n1 C6H6N2O
C -1.0618 0.8484 -3.3557
C -0.7731 0.3412 -2.3042
N -0.4580 -0.2520 -1.1372
C -0.5726 -1.5771 -0.8311
C -0.1343 -1.7337 0.4516
C 0.2337 -0.4231 0.8509
O 0.7218 -0.1219 2.0572
C 1.0271 1.2584 2.2478
N 0.0460 0.4785 -0.0919
H -1.3149 1.3044 -4.2788
H -0.9526 -2.2749 -1.5551
H -0.0779 -2.6357 1.0311
H 0.1317 1.8655 2.1289
H 1.7746 1.5856 1.5277
H 1.4102 1.3364 3.2588

Harmonic vibrations (cm^-1): 104, 114, 131, 193, 254, 340, 414, 474, 527, 551, 588, 594, 689, 704, 744, 762, 870, 975, 1019, 1053, 1085, 1188, 1222, 1256, 1282, 1419, 1442, 1465, 1495, 1512, 1536, 1614, 2220, 3052, 3128, 3172, 3273, 3292, 3476
Zero-point energy: 70.4 kcal/mol
Entropy at 298.15 K (vibrations below 60 cm^-1 counted as 60): 373.7 J/(mol K)
Rotational constants (GHz): 3.994, 1.110, 0.873